Geometry, calculated (gas phase, Å, at the energy minimum):

16
C5H7NO2S
S -0.530 1.572 -1.240
N -0.138 -0.774 -0.302
H -2.033 -0.402 -2.909
C -1.137 -0.891 -2.526
H 2.068 1.130 2.313
H -0.380 -0.868 -3.317
C 0.319 0.114 0.633
O -1.457 -2.214 -2.182
H 1.637 -0.070 3.554
H -0.954 -2.420 -1.385
C 1.266 0.509 2.716
H 0.441 1.144 3.042
C 0.201 1.437 0.311
O 0.824 -0.429 1.751
C -0.608 -0.142 -1.337
H 0.482 2.305 0.878

Structure: COc1csc(CO)n1

12
C4H4ClNOS
O 0.535 -1.300 -0.140
S -1.820 1.369 -1.521
H -1.218 -0.908 -2.252
H 2.084 -0.390 0.906
Cl -1.200 3.314 0.635
C 1.366 -1.200 1.016
N -0.170 0.887 0.383
C -1.041 -0.157 -1.503
C -0.209 -0.220 -0.420
H 0.768 -1.028 1.908
C -0.973 1.787 -0.094
H 1.879 -2.153 1.082

Structure: COc1csc(Cl)n1